# Calculated enthalpies of homolysis (isolated molecules, 298.15 K, ±2 kJ/mol)

## CC(=O)NCCCC=O

bond: radicals formed; enthalpy of homolysis (kJ/mol)
N-H: CC(=O)[N]CCCC=O + [H]; 451
C-H: CC(=O)NC[CH]CC=O + [H]; 417
C-H: [CH2]C(=O)NCCCC=O + [H]; 413
C-N: CC([NH])=O + [CH2]CCC=O; 408
C-N: C[C]=O + [NH]CCCC=O; 405
C-H: CC(=O)N[CH]CCC=O + [H]; 385
C-H: CC(=O)NCCC[C]=O + [H]; 377
C-H: CC(=O)NCC[CH]C=O + [H]; 377
C-C: [CH3] + O=[C]NCCCC=O; 372
C-C: [CH2]CCNC(C)=O + [CH]=O; 357
C-C: [CH2]CNC(C)=O + [CH2]C=O; 356
C-C: [CH2]NC(C)=O + [CH2]CC=O; 355

## CC(=O)OC(C)CC=O

C-H: [CH2]C(CC=O)OC(C)=O + [H]; 431
C-O: C[C]=O + CC([O])CC=O; 421
C-H: C[C](CC=O)OC(C)=O + [H]; 414
C-H: [CH2]C(=O)OC(C)CC=O + [H]; 414
C-C: [CH3] + CC(CC=O)O[C]=O; 394
C-H: CC(=O)OC(C)[CH]C=O + [H]; 387
C-C: CC(=O)O[CH]CC=O + [CH3]; 378
C-O: CC([O])=O + C[CH]CC=O; 375
C-H: CC(=O)OC(C)C[C]=O + [H]; 375
C-C: [CH2]C(C)OC(C)=O + [CH]=O; 352
C-C: C[CH]OC(C)=O + [CH2]C=O; 342

## CC(Br)CC=O

C-H: [CH2]C(Br)CC=O + [H]; 424
C-H: C[C](Br)CC=O + [H]; 408
C-H: CC(Br)[CH]C=O + [H]; 380
C-C: [CH3] + O=CC[CH]Br; 377
C-H: CC(Br)C[C]=O + [H]; 374
C-C: C[CH]Br + [CH2]C=O; 341
C-C: [CH2]C(C)Br + [CH]=O; 338
C-Br: C[CH]CC=O + [Br]; 295

## CC(C)C(C)CC=O

C-H: [CH2]C(CC=O)C(C)C + [H]; 424
C-H: [CH2]C(C)C(C)CC=O + [H]; 422
C-H: C[C](CC=O)C(C)C + [H]; 404
C-H: C[C](C)C(C)CC=O + [H]; 403
C-H: CC(C)C(C)[CH]C=O + [H]; 377
C-H: CC(C)C(C)C[C]=O + [H]; 373
C-C: CC(C)[CH]CC=O + [CH3]; 366
C-C: [CH3] + C[CH]C(C)CC=O; 365
C-C: C[CH]C + C[CH]CC=O; 355
C-C: [CH2]C(C)C(C)C + [CH]=O; 349
C-C: C[CH]C(C)C + [CH2]C=O; 336

## CC(C)CC(N)CC=O

C-H: [CH2]C(C)CC(N)CC=O + [H]; 425
N-H: CC(C)CC([NH])CC=O + [H]; 420
C-H: CC(C)[CH]C(N)CC=O + [H]; 415
C-H: C[C](C)CC(N)CC=O + [H]; 400
C-H: CC(C)CC(N)[CH]C=O + [H]; 386
C-H: CC(C)C[C](N)CC=O + [H]; 378
C-H: CC(C)CC(N)C[C]=O + [H]; 373
C-C: C[CH]C + [CH2]C(N)CC=O; 364
C-C: [CH3] + C[CH]CC(N)CC=O; 363
C-N: CC(C)C[CH]CC=O + [NH2]; 361
C-C: [CH2]C(N)CC(C)C + [CH]=O; 354
C-C: [CH2]C(C)C + N[CH]CC=O; 341
C-C: CC(C)C[CH]N + [CH2]C=O; 319

## CC(CC=O)B(O)O

B-O: CC([B]O)CC=O + [OH]; 624
O-H: CC(CC=O)B([O])O + [H]; 481
C-B: C[CH]CC=O + O[B]O; 425
C-H: [CH2]C(CC=O)B(O)O + [H]; 418
C-H: C[C](CC=O)B(O)O + [H]; 383
C-H: CC(C[C]=O)B(O)O + [H]; 379
C-H: CC([CH]C=O)B(O)O + [H]; 368
C-C: [CH2]C(C)B(O)O + [CH]=O; 356
C-C: [CH3] + O=CC[CH]B(O)O; 348
C-C: C[CH]B(O)O + [CH2]C=O; 321